Calculated deprotonation enthalpies (gas phase, 298.15 K, from a machine-learned potential, ±0.02 eV)

CCCCCO:

ion formed: atom, deprotonation enthalpy (eV)
- CCCCC[O-]: O, 16.309

CC(=O)OPCB(O)O:

- [CH2-]C(=O)OPCB(O)O: C, 15.185
- CC(=O)OPCB([O-])O: O, 15.198

C#CC1CCC(=O)C(Cc2ccccc2)C1:

- C#CC1C[CH-]C(=O)C(Cc2ccccc2)C1: C, 15.556
- C#CC1CCC(=O)[C-](Cc2ccccc2)C1: C, 15.565
- [C-]#CC1CCC(=O)C(Cc2ccccc2)C1: C, 16.002

NCc1ccc(C(=O)O)nc1:

- NCc1ccc(C(=O)[O-])nc1: O, 14.932
- [NH-]Cc1ccc(C(=O)O)nc1: N, 16.273